# Geometry, calculated (gas phase, Å, at the energy minimum)

24
C9H11NO3
H -2.176 -2.147 0.966
H 3.454 0.245 -4.214
N -0.354 0.182 -0.137
O 2.541 0.297 -2.356
H -0.751 -0.405 3.735
H 1.636 -0.493 0.039
C 2.504 0.205 -3.715
H 1.462 1.243 -0.068
H -2.702 0.267 0.623
C 1.252 0.225 -1.921
H -2.398 0.609 2.346
O 0.284 0.285 2.052
C 1.228 0.078 -4.146
H 0.824 0.375 3.984
H -0.594 1.366 3.597
C -2.351 -1.457 1.809
C 1.061 0.299 -0.449
H -0.664 0.010 -2.902
C -0.102 0.410 3.421
H 0.909 -0.016 -5.169
C -2.105 0.002 1.494
C -0.667 0.192 1.090
C 0.405 0.091 -2.970
O -2.695 -1.865 2.890

Structure: CO/C(CC=O)=N\Cc1ccco1

29
C13H12N2O2
H 1.875 -1.023 0.660
C 1.585 0.531 -2.268
C 0.406 -0.422 -2.137
C 0.663 -1.512 -1.108
H 0.726 3.136 2.291
H 1.399 1.273 -3.042
H 1.879 1.074 1.564
H 0.207 -0.915 -3.088
C 0.171 2.336 1.822
C 0.234 -2.303 1.135
N -0.518 -3.027 0.227
H 2.495 -0.009 -2.531
O 0.352 -2.557 2.304
C -1.274 0.281 0.629
H -0.497 0.131 -1.878
C 0.828 -1.114 0.378
C -0.408 -2.591 -1.085
H -2.994 1.538 0.894
H 1.768 1.066 -1.335
H -1.850 -0.515 0.172
H -1.081 -3.819 0.495
H 1.575 -2.043 -1.402
C -1.876 3.663 2.050
C -1.204 2.467 1.632
C 0.105 0.142 0.805
C 0.814 1.177 1.410
O -1.035 -3.029 -2.014
N -2.418 4.630 2.385
C -1.928 1.433 1.035

Structure: CC[C@@H]1C(=O)NC(=O)[C@@H]1c1ccc(C#N)cc1

29
C13H12N2O2
C -0.231 -0.252 1.077
H 0.783 1.889 2.573
C 1.556 -1.940 -1.818
H -1.847 -0.251 -1.115
C 0.063 -0.806 -0.290
C 0.602 -1.831 -2.829
O -1.507 -2.204 1.838
N -2.211 -0.071 2.324
H 2.501 -2.419 -2.023
H -1.026 1.542 0.154
C 1.279 -1.429 -0.557
C -0.889 -0.715 -1.308
C -0.627 -1.221 -2.571
H 2.326 2.992 0.937
H -3.008 -0.323 2.886
N 1.111 -2.754 -5.198
C 0.422 2.198 1.589
H -1.365 -1.149 -3.357
H 1.230 2.582 -0.382
H -0.036 3.178 1.716
H 0.646 -0.400 1.712
C 0.883 -2.345 -4.139
H 2.073 1.308 0.490
C 1.579 2.273 0.604
C -1.367 -1.012 1.765
H 2.017 -1.518 0.228
C -1.862 1.244 2.062
C -0.659 1.226 1.134
O -2.436 2.210 2.496

Structure: CC[C@@H]1C(=O)NC(=O)[C@H]1c1ccc(C#N)cc1

26
C10H14ClN
H -0.110 -1.321 -2.777
H 1.630 2.277 -2.088
H -0.418 1.794 3.277
C -0.143 0.939 2.677
H -0.554 1.812 -1.514
H -2.385 -1.115 -0.720
H -0.312 -2.311 -1.327
H 2.052 0.577 -1.976
H 0.751 -0.146 4.292
C -0.133 -0.126 0.470
H 0.811 -2.048 0.477
C 0.509 -0.147 3.240
C -1.988 -0.228 -1.213
C 1.413 1.353 -1.557
C -0.453 0.941 1.322
H 1.687 1.488 -0.504
H -2.216 -0.282 -2.277
H -2.484 0.645 -0.797
H 1.360 -2.078 2.844
N 0.013 1.016 -1.766
C 0.529 -1.199 1.079
C 0.123 -1.392 -1.717
Cl -1.265 2.383 0.764
H 1.205 -1.451 -1.607
C 0.847 -1.222 2.431
C -0.470 -0.160 -1.033

Structure: CNC(C)(C)c1ccccc1Cl

19
C7H5F3O3S
C -1.046 -1.740 -3.437
O -1.205 -0.925 -2.270
C -0.066 -0.693 -1.601
H -0.361 -1.268 -4.136
H -2.446 0.511 -0.501
C 0.783 0.519 0.458
O 1.010 -1.121 -1.937
H 1.812 0.232 0.314
F 2.170 0.057 3.147
C 0.327 1.284 1.482
H -0.657 -2.717 -3.162
F 2.066 1.812 4.388
H -2.036 -1.827 -3.868
O 1.069 1.877 2.480
S -1.372 1.568 1.415
C -1.496 0.646 -0.013
C -0.284 0.146 -0.408
C 1.402 1.074 3.524
F 0.330 0.565 4.124

Structure: COC(=O)c1csc(OC(F)(F)F)c1